# Isomers of C12H14F2OS2 (calculated, gas phase, 298.15 K, ±0.012 eV)

isomer: enthalpy above the lowest of these (eV)
- OC[C@@]1(C(F)F)CS[C@H](Sc2ccccc2)C1: 0.000
- OC[C@@]1(C(F)F)CS[C@@H](Sc2ccccc2)C1: 0.016